# Reaction energies (calculated, gas phase, 298.15 K, from a machine-learned potential, ±0.03 eV)

reaction: type | heat of reaction (eV) | ΔG (eV) | log10 K
CS(=O)(=O)CCCP(=O)(O)O + chlorine, ClCl ⇌ CS(=O)(=O)CCC(Cl)P(=O)(O)O + hydrogen chloride, Cl: chlorination of a saturated carbon | -0.998 | -0.955 | 16.1
CS(=O)(=O)CCCP(=O)(O)O + chlorine, ClCl ⇌ O=P(O)(O)CCCS(=O)(=O)CCl + hydrogen chloride, Cl: chlorination of a saturated carbon | -0.921 | -0.893 | 15.1
CS(=O)(=O)CCCP(=O)(O)O + methane, C ⇌ CCP(=O)(O)O + CCS(C)(=O)=O: exchange of groups with methane | 0.249 | 0.045 | -0.8
CS(=O)(=O)CCCP(=O)(O)O + methane, C ⇌ CCCS(C)(=O)=O + methylphosphonic acid, CP(=O)(O)O: exchange of groups with methane | 0.198 | -0.007 | 0.1
CS(=O)(=O)OCCCC=O + water, O ⇌ CS(=O)(=O)O + O=CCCCO: hydrolysis of the sulfonate or sulfate | 0.249 | 0.142 | -2.4
CS(=O)(=O)OCCCC=O + hydrogen cyanide, C#N ⇌ CS(=O)(=O)OCCCC(O)C#N: addition of hydrogen cyanide to the carbonyl group | -0.596 | -0.082 | 1.4
CS(=O)(=O)OCCCC=O + methane, C ⇌ formaldehyde, C=O + CCCCOS(C)(=O)=O: exchange of groups with methane | 0.531 | 0.433 | -7.3
CS(=O)(=O)OCCCC=O + water, O ⇌ CS(=O)(=O)OCCCC(O)O: hydration of the carbonyl group | -0.245 | 0.268 | -4.5
CS(=O)(=O)OCCCCc1ccccc1 + nitric acid, O[N+](=O)[O-] ⇌ CS(=O)(=O)OCCCCc1cccc([N+](=O)[O-])c1 + water, O: nitration of the aromatic ring with nitric acid | -1.368 | -1.299 | 22.0
CS(=O)(=O)OCCCCc1ccccc1 + methane, C ⇌ CCCOS(C)(=O)=O + ethylbenzene, CCc1ccccc1: exchange of groups with methane | 0.158 | -0.012 | 0.2
CS(=O)(=O)OCCCCc1ccccc1 + chlorine, ClCl ⇌ CS(=O)(=O)OCCCCc1ccc(Cl)cc1 + hydrogen chloride, Cl: chlorination of the aromatic ring | -1.247 | -1.235 | 20.9
CS(=O)(=O)OCCCCc1ccccc1 + ammonia, N ⇌ NCCCCc1ccccc1 + CS(=O)(=O)O: exchange of methylsulfonyloxy for amino | 0.136 | 0.014 | -0.2
CS(=O)CCCB(O)O + methane, C ⇌ CB(O)O + CCCS(C)=O: exchange of groups with methane | 0.251 | 0.063 | -1.1
CS(=O)CCCB(O)O + chlorine, ClCl ⇌ O=S(CCl)CCCB(O)O + hydrogen chloride, Cl: chlorination of a saturated carbon | -1.014 | -0.995 | 16.8
CS(=O)CCCB(O)O + methane, C ⇌ CCB(O)O + CCS(C)=O: exchange of groups with methane | 0.353 | 0.186 | -3.2
CS(=O)CCCB(O)O + chlorine, ClCl ⇌ CS(=O)C(Cl)CCB(O)O + hydrogen chloride, Cl: chlorination of a saturated carbon | -1.177 | -1.146 | 19.4